Computed bond strengths of C=Cc1ccc(O)o1 (isolated molecules, 298.15 K, some bonds left out, ±1.9 kJ/mol)

bond: radicals formed | bond dissociation enthalpy (kJ/mol)
C-H: C=Cc1c[c]c(O)o1 + [H] | 509.3
C-H: C=Cc1[c]cc(O)o1 + [H] | 500.9
C-O: C=Cc1cc[c]o1 + [OH] | 495.0
C-H: [CH]=Cc1ccc(O)o1 + [H] | 471.2
C-H: C=[C]c1ccc(O)o1 + [H] | 435.1
O-H: C=Cc1ccc([O])o1 + [H] | 262.8